Conformers (calculated, gas phase, atoms numbered as in the SMILES, hydrogens last, ±0.1 kcal/mol)

CN[C@]1(/C=N/[C@@H]2C[C@@H]3CCCCC[C@@H]3S2)CCCN1

{"conformer": "1", "shape": "C1-N2-C3-C4 -67°; N2-C3-C4-N5 134°; C4-N5-C6-C7 116°; hydrogen bond N19-H···N5 2.14 Å", "delta_e_kcal_per_mol": 0.00}
{"conformer": "2", "shape": "C1-N2-C3-C4 -70°; N2-C3-C4-N5 133°; C4-N5-C6-C7 126°; hydrogen bond N19-H···N5 2.20 Å", "delta_e_kcal_per_mol": 0.57}
{"conformer": "3", "shape": "C1-N2-C3-C4 180°; N2-C3-C4-N5 116°; C4-N5-C6-C7 -137°; hydrogen bond N19-H···N5 2.23 Å", "delta_e_kcal_per_mol": 2.93}
{"conformer": "4", "shape": "C1-N2-C3-C4 -176°; N2-C3-C4-N5 -140°; C4-N5-C6-C7 -139°", "delta_e_kcal_per_mol": 3.24}
{"conformer": "5", "shape": "C1-N2-C3-C4 60°; N2-C3-C4-N5 -168°; C4-N5-C6-C7 -139°", "delta_e_kcal_per_mol": 4.11}

CC(=O)[C@H]1C[C@H](CCO)CC[C@H]1Sc1ccccc1

{"conformer": "1", "shape": "C1-C2-C4-C5 117°; C5-C6-C7-C8 174°; C6-C7-C8-O9 -176°; C7-C8-O9-H31 61°; C11-C12-S13-C14 -174°; C2 on C4 axial; C7 on C6 equatorial; S13 on C12 equatorial", "delta_e_kcal_per_mol": 0.00}
{"conformer": "2", "shape": "C1-C2-C4-C5 114°; C5-C6-C7-C8 177°; C6-C7-C8-O9 -59°; C7-C8-O9-H31 -179°; C11-C12-S13-C14 -172°; C2 on C4 axial; C7 on C6 equatorial; S13 on C12 equatorial", "delta_e_kcal_per_mol": 0.02}
{"conformer": "3", "shape": "C1-C2-C4-C5 126°; C5-C6-C7-C8 173°; C6-C7-C8-O9 -178°; C7-C8-O9-H31 61°; C11-C12-S13-C14 -63°; C2 on C4 axial; C7 on C6 equatorial; S13 on C12 equatorial", "delta_e_kcal_per_mol": 1.07}
{"conformer": "4", "shape": "C1-C2-C4-C5 123°; C5-C6-C7-C8 67°; C6-C7-C8-O9 -74°; C7-C8-O9-H31 -66°; C11-C12-S13-C14 -62°; C2 on C4 axial; C7 on C6 equatorial; S13 on C12 equatorial", "delta_e_kcal_per_mol": 1.49}
{"conformer": "5", "shape": "C1-C2-C4-C5 106°; C5-C6-C7-C8 66°; C6-C7-C8-O9 62°; C7-C8-O9-H31 -58°; C11-C12-S13-C14 62°; C2 on C4 axial; C7 on C6 equatorial; S13 on C12 equatorial", "delta_e_kcal_per_mol": 1.72}

CC(=O)[C@H]1C[C@H](CCO)CC[C@@H]1Sc1ccccc1

{"conformer": "1", "shape": "C1-C2-C4-C5 51°; C5-C6-C7-C8 81°; C6-C7-C8-O9 -62°; C7-C8-O9-H31 -66°; C11-C12-S13-C14 175°; C2 on C4 axial; C7 on C6 equatorial; S13 on C12 axial", "delta_e_kcal_per_mol": 0.00}
{"conformer": "2", "shape": "C1-C2-C4-C5 50°; C5-C6-C7-C8 -61°; C6-C7-C8-O9 -179°; C7-C8-O9-H31 180°; C11-C12-S13-C14 173°; C2 on C4 axial; C7 on C6 equatorial; S13 on C12 axial", "delta_e_kcal_per_mol": 0.99}
{"conformer": "3", "shape": "C1-C2-C4-C5 -175°; C5-C6-C7-C8 65°; C6-C7-C8-O9 174°; C7-C8-O9-H31 180°; C11-C12-S13-C14 61°; C2 on C4 axial; C7 on C6 equatorial; S13 on C12 axial", "delta_e_kcal_per_mol": 1.10}
{"conformer": "4", "shape": "C1-C2-C4-C5 52°; C5-C6-C7-C8 -178°; C6-C7-C8-O9 87°; C7-C8-O9-H31 -58°; C11-C12-S13-C14 173°; C2 on C4 axial; C7 on C6 equatorial; S13 on C12 axial", "delta_e_kcal_per_mol": 1.27}
{"conformer": "5", "shape": "C1-C2-C4-C5 91°; C5-C6-C7-C8 180°; C6-C7-C8-O9 -59°; C7-C8-O9-H31 180°; C11-C12-S13-C14 77°", "delta_e_kcal_per_mol": 3.14}

CC(=O)[C@H]1C[C@@H](CCO)CC[C@H]1Sc1ccccc1

{"conformer": "1", "shape": "C1-C2-C4-C5 -1°; C5-C6-C7-C8 -60°; C6-C7-C8-O9 -56°; C7-C8-O9-H31 -174°; C11-C12-S13-C14 -98°; C2 on C4 equatorial; C7 on C6 equatorial; S13 on C12 axial", "delta_e_kcal_per_mol": 0.00}
{"conformer": "2", "shape": "C1-C2-C4-C5 -2°; C5-C6-C7-C8 -64°; C6-C7-C8-O9 -174°; C7-C8-O9-H31 -178°; C11-C12-S13-C14 -99°; C2 on C4 equatorial; C7 on C6 equatorial; S13 on C12 axial", "delta_e_kcal_per_mol": 0.89}
{"conformer": "3", "shape": "C1-C2-C4-C5 -10°; C5-C6-C7-C8 -174°; C6-C7-C8-O9 173°; C7-C8-O9-H31 175°; C11-C12-S13-C14 -78°; C2 on C4 equatorial; C7 on C6 equatorial; S13 on C12 axial", "delta_e_kcal_per_mol": 1.07}
{"conformer": "4", "shape": "C1-C2-C4-C5 -178°; C5-C6-C7-C8 -168°; C6-C7-C8-O9 -75°; C7-C8-O9-H31 -176°; C11-C12-S13-C14 -67°; C2 on C4 equatorial; C7 on C6 equatorial; S13 on C12 axial", "delta_e_kcal_per_mol": 1.12}
{"conformer": "5", "shape": "C1-C2-C4-C5 -177°; C5-C6-C7-C8 -175°; C6-C7-C8-O9 172°; C7-C8-O9-H31 60°; C11-C12-S13-C14 -73°; C2 on C4 equatorial; C7 on C6 equatorial; S13 on C12 axial", "delta_e_kcal_per_mol": 1.24}

CC(=O)[C@H]1C[C@@H](CCO)CC[C@@H]1Sc1ccccc1

{"conformer": "1", "shape": "C1-C2-C4-C5 103°; C5-C6-C7-C8 -83°; C6-C7-C8-O9 65°; C7-C8-O9-H31 176°; C11-C12-S13-C14 83°; C2 on C4 equatorial; C7 on C6 equatorial; S13 on C12 equatorial", "delta_e_kcal_per_mol": 0.00}
{"conformer": "2", "shape": "C1-C2-C4-C5 117°; C5-C6-C7-C8 -61°; C6-C7-C8-O9 -55°; C7-C8-O9-H31 -63°; C11-C12-S13-C14 159°; C2 on C4 equatorial; C7 on C6 equatorial; S13 on C12 equatorial", "delta_e_kcal_per_mol": 0.12}
{"conformer": "3", "shape": "C1-C2-C4-C5 -80°; C5-C6-C7-C8 -177°; C6-C7-C8-O9 56°; C7-C8-O9-H31 177°; C11-C12-S13-C14 65°; C2 on C4 equatorial; C7 on C6 equatorial; S13 on C12 equatorial", "delta_e_kcal_per_mol": 0.41}
{"conformer": "4", "shape": "C1-C2-C4-C5 106°; C5-C6-C7-C8 -66°; C6-C7-C8-O9 -178°; C7-C8-O9-H31 58°; C11-C12-S13-C14 -51°; C2 on C4 equatorial; C7 on C6 equatorial; S13 on C12 equatorial", "delta_e_kcal_per_mol": 0.56}
{"conformer": "5", "shape": "C1-C2-C4-C5 118°; C5-C6-C7-C8 -67°; C6-C7-C8-O9 -178°; C7-C8-O9-H31 58°; C11-C12-S13-C14 160°; C2 on C4 equatorial; C7 on C6 equatorial; S13 on C12 equatorial", "delta_e_kcal_per_mol": 0.86}

C=C/C=C(/CCO)C(=O)Cl

{"conformer": "1", "shape": "C1-C2-C3-C4 180°; C3-C4-C5-C6 -108°; C4-C5-C6-O7 65°; C5-C6-O7-H19 -63°; C3-C4-C8-O9 29°", "delta_e_kcal_per_mol": 0.00}
{"conformer": "2", "shape": "C1-C2-C3-C4 180°; C3-C4-C5-C6 -114°; C4-C5-C6-O7 64°; C5-C6-O7-H19 -173°; C3-C4-C8-O9 28°", "delta_e_kcal_per_mol": 0.57}
{"conformer": "3", "shape": "C1-C2-C3-C4 -179°; C3-C4-C5-C6 114°; C4-C5-C6-O7 179°; C5-C6-O7-H19 -178°; C3-C4-C8-O9 -31°", "delta_e_kcal_per_mol": 0.90}
{"conformer": "4", "shape": "C1-C2-C3-C4 -180°; C3-C4-C5-C6 -84°; C4-C5-C6-O7 -178°; C5-C6-O7-H19 -64°; C3-C4-C8-O9 -24°", "delta_e_kcal_per_mol": 1.62}
{"conformer": "5", "shape": "C1-C2-C3-C4 179°; C3-C4-C5-C6 -111°; C4-C5-C6-O7 -55°; C5-C6-O7-H19 -62°; C3-C4-C8-O9 -132°", "delta_e_kcal_per_mol": 2.00}

19
C=C/C=C(/CCO)C(=O)Cl conformer 1, 0.00 kcal/mol
C 1.91 0.17 2.81
C 1.42 0.67 1.67
C 0.27 0.07 1.03
C -0.36 0.44 -0.11
C -1.54 -0.32 -0.63
C -1.19 -1.13 -1.88
O -0.25 -2.15 -1.60
C 0.17 1.59 -0.89
O 1.30 1.96 -0.96
Cl -1.09 2.48 -1.81
H 1.46 -0.69 3.28
H 2.77 0.61 3.29
H 1.89 1.53 1.20
H -0.16 -0.77 1.56
H -1.88 -1.00 0.14
H -2.36 0.36 -0.87
H -0.83 -0.46 -2.67
H -2.08 -1.63 -2.25
H 0.56 -1.73 -1.30

19
C=C/C=C(/CCO)C(=O)Cl conformer 2, 0.57 kcal/mol
C -2.74 -0.25 -2.14
C -2.06 0.33 -1.15
C -0.66 0.02 -0.93
C 0.18 0.51 0.01
C 1.62 0.08 0.06
C 1.96 -0.72 1.31
O 1.20 -1.91 1.27
C -0.33 1.47 1.01
O -1.44 1.58 1.42
Cl 0.93 2.61 1.61
H -3.79 -0.03 -2.32
H -2.27 -0.97 -2.80
H -2.55 1.04 -0.49
H -0.23 -0.68 -1.64
H 1.82 -0.55 -0.81
H 2.28 0.94 0.01
H 3.03 -0.94 1.31
H 1.73 -0.13 2.20
H 1.32 -2.38 2.10

19
C=C/C=C(/CCO)C(=O)Cl conformer 3, 0.90 kcal/mol
C 1.53 -1.51 -2.89
C 0.48 -1.03 -2.21
C 0.59 -0.72 -0.80
C -0.37 -0.25 0.03
C -0.08 -0.00 1.49
C -0.15 1.47 1.84
O 0.12 1.58 3.22
C -1.72 0.04 -0.50
O -2.01 0.40 -1.59
Cl -3.03 -0.25 0.69
H 2.49 -1.66 -2.41
H 1.46 -1.76 -3.94
H -0.46 -0.88 -2.71
H 1.56 -0.92 -0.36
H -0.78 -0.54 2.12
H 0.92 -0.37 1.72
H -1.15 1.86 1.60
H 0.58 2.03 1.25
H 0.04 2.50 3.48

19
C=C/C=C(/CCO)C(=O)Cl conformer 4, 1.62 kcal/mol
C 3.14 -1.31 -0.51
C 2.28 -0.65 0.28
C 0.87 -0.64 -0.01
C -0.14 -0.03 0.65
C -1.55 -0.09 0.12
C -1.81 0.99 -0.94
O -3.15 0.95 -1.40
C 0.15 0.73 1.89
O 1.08 0.60 2.62
Cl -1.07 1.99 2.28
H 2.80 -1.86 -1.37
H 4.20 -1.32 -0.30
H 2.64 -0.11 1.15
H 0.58 -1.18 -0.91
H -2.28 0.02 0.91
H -1.70 -1.07 -0.34
H -1.10 0.87 -1.76
H -1.67 1.97 -0.51
H -3.29 0.12 -1.85